## Conformers (calculated, isolated molecules, atoms numbered as in the SMILES, hydrogens last, ±0.1 kcal/mol)

### C=C(CO/C=C/[Si](C)(C)C)CC(=O)O

conformer  shape                                                                                      relative energy (kcal/mol)
1          C1-C2-C3-O4 129°; C2-C3-O4-C5 178°; C3-O4-C5-C6 0°; C5-C6-Si7-C8 118°; C1-C2-C11-C12 116°  0.00
2          C1-C2-C3-O4 133°; C2-C3-O4-C5 177°; C3-O4-C5-C6 1°; C5-C6-Si7-C8 -1°; C1-C2-C11-C12 120°   0.01
3          C1-C2-C3-O4 123°; C2-C3-O4-C5 100°; C3-O4-C5-C6 2°; C5-C6-Si7-C8 5°; C1-C2-C11-C12 111°    0.72
4          C1-C2-C3-O4 136°; C2-C3-O4-C5 175°; C3-O4-C5-C6 3°; C5-C6-Si7-C8 122°; C1-C2-C11-C12 125°  1.48

### C=C(CO/C=C/c1ccc(C#N)cc1)C(C)(C)C

conformer  shape                                                                                       relative energy (kcal/mol)
1          C1-C2-C3-O4 15°; C2-C3-O4-C5 78°; C3-O4-C5-C6 -2°; C5-C6-C7-C8 -165°; C1-C2-C15-C16 -110°   0.00
2          C1-C2-C3-O4 123°; C2-C3-O4-C5 178°; C3-O4-C5-C6 0°; C5-C6-C7-C8 11°; C1-C2-C15-C16 21°      0.12
3          C1-C2-C3-O4 -12°; C2-C3-O4-C5 179°; C3-O4-C5-C6 1°; C5-C6-C7-C8 -164°; C1-C2-C15-C16 108°   0.16
4          C1-C2-C3-O4 -134°; C2-C3-O4-C5 76°; C3-O4-C5-C6 -1°; C5-C6-C7-C8 -158°; C1-C2-C15-C16 -16°  0.34
5          C1-C2-C3-O4 13°; C2-C3-O4-C5 75°; C3-O4-C5-C6 -168°; C5-C6-C7-C8 21°; C1-C2-C15-C16 131°    0.83

### C=C(CO/C=C/c1ccc(C#N)cc1)C(C)=O

conformer  shape                                                                                    relative energy (kcal/mol)
1          C1-C2-C3-O4 3°; C2-C3-O4-C5 83°; C3-O4-C5-C6 -7°; C5-C6-C7-C8 158°; C1-C2-C15-C16 0°     0.00
2          C1-C2-C3-O4 5°; C2-C3-O4-C5 81°; C3-O4-C5-C6 -4°; C5-C6-C7-C8 16°; C1-C2-C15-C16 0°      0.11
3          C1-C2-C3-O4 -3°; C2-C3-O4-C5 -81°; C3-O4-C5-C6 175°; C5-C6-C7-C8 15°; C1-C2-C15-C16 0°   0.73
4          C1-C2-C3-O4 4°; C2-C3-O4-C5 79°; C3-O4-C5-C6 -179°; C5-C6-C7-C8 160°; C1-C2-C15-C16 -1°  0.78
5          C1-C2-C3-O4 105°; C2-C3-O4-C5 176°; C3-O4-C5-C6 0°; C5-C6-C7-C8 -18°; C1-C2-C15-C16 -9°  1.11

### C=C(CO/C=C\c1ccc(C#N)cc1)C(C)C

conformer  shape                                                                                        relative energy (kcal/mol)
1          C1-C2-C3-O4 136°; C2-C3-O4-C5 -68°; C3-O4-C5-C6 159°; C5-C6-C7-C8 -173°; C1-C2-C15-C16 122°  0.00
2          C1-C2-C3-O4 134°; C2-C3-O4-C5 -70°; C3-O4-C5-C6 159°; C5-C6-C7-C8 2°; C1-C2-C15-C16 122°     0.02
3          C1-C2-C3-O4 123°; C2-C3-O4-C5 -74°; C3-O4-C5-C6 169°; C5-C6-C7-C8 -177°; C1-C2-C15-C16 33°   0.81
4          C1-C2-C3-O4 11°; C2-C3-O4-C5 76°; C3-O4-C5-C6 -175°; C5-C6-C7-C8 178°; C1-C2-C15-C16 127°    1.19
5          C1-C2-C3-O4 123°; C2-C3-O4-C5 167°; C3-O4-C5-C6 173°; C5-C6-C7-C8 174°; C1-C2-C15-C16 -97°   1.46